Computed bond strengths (isolated molecules, 298.15 K, ±0.6 kcal/mol)

CSC(COC(C)=O)C(=O)NCCN

bond,radicals formed,bond dissociation enthalpy (kcal/mol)
N-H,CSC(COC(C)=O)C(=O)[N]CCN + hydrogen atom ([H]),108.6
N-H,CSC(COC(C)=O)C(=O)NCC[NH] + hydrogen atom ([H]),99.1
C-O,CSC(C[O])C(=O)NCCN + acetyl radical (C[C]=O),98.6
C-H,[CH2]C(=O)OCC(SC)C(=O)NCCN + hydrogen atom ([H]),97.8
C-N,CSC([C]=O)COC(C)=O + [NH]CCN,97.7
C-H,CSC([CH]OC(C)=O)C(=O)NCCN + hydrogen atom ([H]),97.3
C-N,CSC(COC(C)=O)C([NH])=O + [CH2]CN,97.0
C-C,CSC(CO[C]=O)C(=O)NCCN + methyl radical ([CH3]),94.7
C-H,[CH2]SC(COC(C)=O)C(=O)NCCN + hydrogen atom ([H]),94.6
C-H,CSC(COC(C)=O)C(=O)N[CH]CN + hydrogen atom ([H]),92.2
C-H,CSC(COC(C)=O)C(=O)NC[CH]N + hydrogen atom ([H]),90.1
C-O,[CH2]C(SC)C(=O)NCCN + CC([O])=O,87.8
C-N,[CH2]CNC(=O)C(COC(C)=O)SC + amino radical ([NH2]),86.6
C-H,CS[C](COC(C)=O)C(=O)NCCN + hydrogen atom ([H]),85.3
C-C,CS[CH]COC(C)=O + NCCN[C]=O,78.9
C-C,CS[CH]C(=O)NCCN + [CH2]OC(C)=O,76.6
C-C,[CH2]NC(=O)C(COC(C)=O)SC + [CH2]N,76.1
C-S,methyl radical ([CH3]) + CC(=O)OCC([S])C(=O)NCCN,74.8
C-S,C[S] + CC(=O)OC[CH]C(=O)NCCN,68.0

CSCC(CO)C(=O)NCN(C)C

bond,radicals formed,bond dissociation enthalpy (kcal/mol)
N-H,CSCC(CO)C(=O)[N]CN(C)C + hydrogen atom ([H]),110.7
O-H,CSCC(C[O])C(=O)NCN(C)C + hydrogen atom ([H]),107.8
C-N,CSCC([C]=O)CO + CN(C)C[NH],100.1
C-O,[CH2]C(CSC)C(=O)NCN(C)C + hydroxyl radical ([OH]),98.0
C-H,[CH2]SCC(CO)C(=O)NCN(C)C + hydrogen atom ([H]),94.6
C-H,CSCC([CH]O)C(=O)NCN(C)C + hydrogen atom ([H]),94.2
C-H,CSCC(CO)C(=O)N[CH]N(C)C + hydrogen atom ([H]),93.6
C-H,CSC[C](CO)C(=O)NCN(C)C + hydrogen atom ([H]),93.2
C-H,[CH2]N(C)CNC(=O)C(CO)CSC + hydrogen atom ([H]),93.0
C-N,CSCC(CO)C([NH])=O + [CH2]N(C)C,92.7
C-H,CS[CH]C(CO)C(=O)NCN(C)C + hydrogen atom ([H]),91.3
C-C,CSC[CH]CO + CN(C)CN[C]=O,87.0
C-C,CSC[CH]C(=O)NCN(C)C + [CH2]O,82.2
C-N,C[N]CNC(=O)C(CO)CSC + methyl radical ([CH3]),80.6
C-C,[CH2]SC + CN(C)CNC(=O)[CH]CO,78.1
C-N,[CH2]NC(=O)C(CO)CSC + C[N]C,75.2
C-S,methyl radical ([CH3]) + CN(C)CNC(=O)C(CO)C[S],73.5
C-S,C[S] + [CH2]C(CO)C(=O)NCN(C)C,73.3